## Computed reaction enthalpies from bond strengths (isolated molecules, 298.15 K, bond dissociation enthalpies in kcal/mol, from a machine-learned potential, ±0.6 kcal/mol)

CCCc1cccc(Br)c1 + Cl -> CCCCl + Brc1ccccc1: ΔH 8.3 kcal/mol
  broken: C-C in CCCc1cccc(Br)c1 103.2, Cl-H in Cl 103.0
  formed: C-Cl in CCCCl 85.1, C-H in Brc1ccccc1 112.8

CC(=O)OC1CC(C(C)C)CO1 + OO -> CC(=O)OC1CC(C(C)O)CO1 + CO: ΔH -48.4 kcal/mol
  broken: C-C in CC(=O)OC1CC(C(C)C)CO1 88.6, O-O in OO 50.1
  formed: C-O in CC(=O)OC1CC(C(C)O)CO1 95.3, C-O in CO 91.8